Conformers (computed, isolated molecules, atoms numbered as in the SMILES, hydrogens last, machine-learned potential, ±0.4 kJ/mol)

Cc1ccc(/C=C(\O)CBr)cc1

conformer: shape | ΔE (kJ/mol)
1: C4-C5-C6-C7 -4°; C6-C7-O8-H19 -158°; C6-C7-C9-Br10 127° | 0.0
2: C4-C5-C6-C7 -5°; C6-C7-O8-H19 -157°; C6-C7-C9-Br10 126° | 0.0
3: C4-C5-C6-C7 139°; C6-C7-O8-H19 -8°; C6-C7-C9-Br10 107° | 1.9
4: C4-C5-C6-C7 138°; C6-C7-O8-H19 -3°; C6-C7-C9-Br10 -109° | 2.1

Cc1ccc(/C=C(/O)CC#N)cc1

1: C4-C5-C6-C7 138°; C6-C7-O8-H20 -7°; C6-C7-C9-C10 104° | 0.0
2: C4-C5-C6-C7 -138°; C6-C7-O8-H20 7°; C6-C7-C9-C10 -104° | 0.0
3: C4-C5-C6-C7 -50°; C6-C7-O8-H20 1°; C6-C7-C9-C10 -123° | 5.4
4: C4-C5-C6-C7 132°; C6-C7-O8-H20 -153°; C6-C7-C9-C10 124° | 7.4

Cc1ccc(/C=C(/O)CC(C)C)cc1

1: C4-C5-C6-C7 -132°; C6-C7-O8-H21 3°; C6-C7-C9-C10 118°; C7-C9-C10-C11 -62° | 0.0
2: C4-C5-C6-C7 -45°; C6-C7-O8-H21 -4°; C6-C7-C9-C10 -125°; C7-C9-C10-C11 -179° | 0.1
3: C4-C5-C6-C7 52°; C6-C7-O8-H21 2°; C6-C7-C9-C10 115°; C7-C9-C10-C11 -62° | 0.1
4: C4-C5-C6-C7 -127°; C6-C7-O8-H21 2°; C6-C7-C9-C10 75°; C7-C9-C10-C11 59° | 5.3
5: C4-C5-C6-C7 87°; C6-C7-O8-H21 1°; C6-C7-C9-C10 89°; C7-C9-C10-C11 60° | 7.8

Cc1ccc(/C=C(/O)CN)cc1

1: C4-C5-C6-C7 39°; C6-C7-O8-H19 -165°; C6-C7-C9-N10 146°; C7-C9-N10-H22 -81°; hydrogen bond O8-H···N10 1.98 Å | 0.0
2: C4-C5-C6-C7 39°; C6-C7-O8-H19 -165°; C6-C7-C9-N10 146°; C7-C9-N10-H22 -80°; hydrogen bond O8-H···N10 1.98 Å | 0.0
3: C4-C5-C6-C7 -129°; C6-C7-O8-H19 165°; C6-C7-C9-N10 -143°; C7-C9-N10-H22 78°; hydrogen bond O8-H···N10 2.07 Å | 5.5
4: C4-C5-C6-C7 -54°; C6-C7-O8-H19 -165°; C6-C7-C9-N10 142°; C7-C9-N10-H22 164°; hydrogen bond O8-H···N10 2.07 Å | 5.5
5: C4-C5-C6-C7 143°; C6-C7-O8-H19 -6°; C6-C7-C9-N10 104°; C7-C9-N10-H22 173° | 12.0

Cc1ccc(/C=C(\O)CN)cc1

1: C4-C5-C6-C7 4°; C6-C7-O8-H19 165°; C6-C7-C9-N10 -142°; C7-C9-N10-H22 77°; hydrogen bond O8-H···N10 2.03 Å | 0.0
2: C4-C5-C6-C7 -5°; C6-C7-O8-H19 -165°; C6-C7-C9-N10 143°; C7-C9-N10-H22 -79°; hydrogen bond O8-H···N10 2.03 Å | 0.0
3: C4-C5-C6-C7 42°; C6-C7-O8-H19 6°; C6-C7-C9-N10 -117°; C7-C9-N10-H22 57° | 9.9
4: C4-C5-C6-C7 -137°; C6-C7-O8-H19 4°; C6-C7-C9-N10 119°; C7-C9-N10-H22 -59° | 10.1

Cc1ccc(/C=C(\O)C[SiH3])cc1

1: C4-C5-C6-C7 44°; C6-C7-O8-H19 6°; C6-C7-C9-Si10 119° | 0.0
2: C4-C5-C6-C7 136°; C6-C7-O8-H19 -5°; C6-C7-C9-Si10 -110° | 0.0
3: C4-C5-C6-C7 135°; C6-C7-O8-H19 -5°; C6-C7-C9-Si10 -2° | 4.2
4: C4-C5-C6-C7 0°; C6-C7-O8-H19 -177°; C6-C7-C9-Si10 112° | 8.4
5: C4-C5-C6-C7 -180°; C6-C7-O8-H19 180°; C6-C7-C9-Si10 0° | 10.5